Fish of single atoms of O and P, P6O8, computed

Start (Å):
O 4.66 0.02 -0.06
O 1.72 1.54 0.01
P 0.27 2.14 0.00
O -1.01 1.39 0.04
P -2.25 0.36 -0.09
O -3.50 -0.73 0.07
P -4.71 -1.72 -0.02
O -4.67 -0.02 0.06
P -4.54 1.67 -0.05
O -3.54 0.73 -0.03
P -1.01 -1.35 0.12
O 0.29 -2.09 -0.01
P 1.60 -1.49 -0.05
O 3.16 -0.76 -0.04

Relaxed: P6O8
Energy released: 4183 kJ/mol, ±2%

Heated to 2200 K, 1.5 ps at each temperature: P4O4 and P2O4